## Bond dissociation enthalpy by substituent (calculated, gas phase, 298.15 K, machine-learned potential, ±0.4 kcal/mol)

| substituent | molecule | product | bond dissociation enthalpy (kcal/mol) |
| --- | --- | --- | --- |
| 4-pyridyl | OCCCc1ccncc1 | [CH2]CO + [CH2]c1ccncc1 | 79.3 |
| ethynyl | C#CCCCO | C#C[CH2] + [CH2]CO | 79.3 |
| acetamido | CC(=O)NCCCO | [CH2]NC(C)=O + [CH2]CO | 84.8 |
| cyclopropyl | OCCCC1CC1 | [CH2]CO + [CH2]C1CC1 | 86.5 |
| trimethylsilyl | C[Si](C)(C)CCCO | [CH2][Si](C)(C)C + [CH2]CO | 86.6 |
| methoxycarbonyl | COC(=O)CCCO | [CH2]C(=O)OC + [CH2]CO | 87.5 |
| hydroxy | OCCCO | [CH2]O + [CH2]CO | 88.2 |
| methyl | 1-butanol (CCCCO) | [CH2]C + [CH2]CO | 88.7 |
| isopropyl | CC(C)CCCO | [CH2]C(C)C + [CH2]CO | 88.8 |
| tert-butyl | CC(C)(C)CCCO | [CH2]C(C)(C)C + [CH2]CO | 88.9 |
| phenoxy | OCCCOc1ccccc1 | [CH2]CO + [CH2]Oc1ccccc1 | 89.4 |
| oxiranyl | OCCCC1CO1 | [CH2]CO + [CH2]C1CO1 | 89.6 |
| H | 1-propanol (CCCO) | [CH3] + [CH2]CO | 89.7 |
| bromo | OCCCBr | [CH2]CO + [CH2]Br | 90.8 |
| methoxymethyl | COCCCCO | [CH2]COC + [CH2]CO | 92.1 |
| methylsulfinyl | CS(=O)CCCO | [CH2]S(C)=O + [CH2]CO | 93.7 |